# Conformers (calculated, gas phase, atoms numbered as in the SMILES, hydrogens last, ±0.4 kJ/mol)

## NC(=O)c1cc(C#C[C@@]2(N)CCC[C@H]3OCO[C@H]32)ccc1C(=O)O

conformer	shape	relative energy (kJ/mol)
1	H25-N1-C2-O3 170°; N1-C2-C4-C5 -42°; C8-C9-N10-H28 63°; C20-C21-C22-O23 25°; C21-C22-O24-H42 -7°; C8 on C9 equatorial; N10 on C9 axial; O15 on C14 equatorial; O17 on C18 axial; hydrogen bond O24-H···O3 1.64 Å	0.00
2	H25-N1-C2-O3 -14°; N1-C2-C4-C5 68°; C8-C9-N10-H28 64°; C20-C21-C22-O23 -152°; C21-C22-O24-H42 -178°; C8 on C9 equatorial; N10 on C9 axial; O15 on C14 equatorial; O17 on C18 axial	5.62
3	H25-N1-C2-O3 -9°; N1-C2-C4-C5 52°; C8-C9-N10-H28 64°; C20-C21-C22-O23 35°; C21-C22-O24-H42 -177°; C8 on C9 equatorial; N10 on C9 axial; O15 on C14 equatorial; O17 on C18 axial	7.08
4	H25-N1-C2-O3 -8°; N1-C2-C4-C5 143°; C8-C9-N10-H28 -49°; C20-C21-C22-O23 -141°; C21-C22-O24-H42 -177°; hydrogen bond N1-H···O23 1.84 Å	7.71
5	H25-N1-C2-O3 -163°; N1-C2-C4-C5 50°; C8-C9-N10-H28 -50°; C20-C21-C22-O23 36°; C21-C22-O24-H42 -178°	11.49

## NC(=O)c1cc(C(=O)O/C=N/O)ncn1

conformer	shape	relative energy (kJ/mol)
1	H16-N1-C2-O3 -1°; N1-C2-C4-C5 179°; C5-C6-C7-O8 0°; C6-C7-O9-C10 -180°; C7-O9-C10-N11 -179°	0.00
2	H16-N1-C2-O3 0°; N1-C2-C4-C5 180°; C5-C6-C7-O8 -180°; C6-C7-O9-C10 -180°; C7-O9-C10-N11 -179°	1.87